Isomers, calculated (gas phase, 298.15 K, ±0.2 kcal/mol):

**C5H10ClNO2S**

isomer	ΔH relative to the lowest isomer listed (kcal/mol)
C[S@](=O)CC[C@@H](Cl)C(N)=O	0.8
C[S@](=O)CC[C@H](Cl)C(N)=O	0.0

**C9H16N2O4S**

isomer	ΔH relative to the lowest isomer listed (kcal/mol)
NC(=O)[C@H]1CC[C@](C=O)(C[C@@H](O)NO)SC1	0.0
NC(=O)[C@H]1CC[C@@](C=O)(C[C@H](O)NO)SC1	1.8
NC(=O)[C@H]1CC[C@](C=O)(C[C@H](O)NO)SC1	2.2
NC(=O)[C@H]1CC[C@@](C=O)(C[C@@H](O)NO)SC1	3.4

**C9H12ClN**

isomer	ΔH relative to the lowest isomer listed (kcal/mol)
C=C[C@H](CCl)N/C=C\C#CC	0.0
C=C[C@H](CCl)N/C=C/C#CC	2.2